Geometry (computed, isolated molecules, Å, at the energy minimum)

16
C5H6F2N2O
F -0.3650 -2.5508 -0.8379
H -1.6224 0.4546 -0.5380
C -1.1518 -0.4496 -0.1573
H 0.7482 -1.0199 0.6741
C -0.9552 -1.4119 -1.3036
H -1.8356 -0.9278 0.5427
C -0.1021 0.4034 1.9089
H 2.3788 2.3492 -0.0705
H 1.7149 1.8171 1.4384
N -0.2729 0.8486 2.9624
C 0.1578 -0.1066 0.5627
O 1.0035 0.8164 -1.4702
F -2.1765 -1.7637 -1.7807
H -0.3546 -1.0266 -2.1199
N 1.8116 1.7020 0.4464
C 1.0212 0.8656 -0.2574

Structure: N#C[C@@H](CC(F)F)C(N)=O

23
C8H12O3
H -3.3167 1.1565 1.4877
O -0.1103 -0.9414 2.2377
O 0.6655 0.4475 0.6407
C 1.0783 -1.5225 -3.0051
C 1.1604 -0.6157 -2.0332
H 1.9160 -0.1696 3.5945
H -2.6161 -0.5448 1.3747
O -2.8423 0.4927 -0.4747
H 0.3488 1.3419 -1.7464
H -1.4473 2.0078 0.0340
C -2.6999 0.4467 0.9527
H -0.6827 -0.9678 -0.0506
H 1.9089 -2.1713 -3.2418
C -0.4304 0.0782 -0.2212
H 1.8186 1.4127 2.7831
C 0.0392 0.2978 -1.6488
H 2.0777 -0.5242 -1.4633
C 0.7029 -0.1418 1.8542
C 1.8888 0.3369 2.6368
H 2.8016 0.1391 2.0792
H 0.1744 -1.6364 -3.5893
H -0.8168 0.1398 -2.3059
C -1.6188 0.9378 0.1050

Structure: C=CC[C@@H](OC(C)=O)[C@@H]1CO1